Computed bond dissociation enthalpy by substituent (isolated molecules, 298.15 K, ±0.6 kcal/mol)

{"substituent": "4-methoxyphenyl", "molecule": "C#CCC(C=O)c1ccc(OC)cc1", "product": "C#CC[C](C=O)c1ccc(OC)cc1 + [H]", "bond_dissociation_enthalpy_kcal_per_mol": 81.9}
{"substituent": "4-fluorophenyl", "molecule": "C#CCC(C=O)c1ccc(F)cc1", "product": "C#CC[C](C=O)c1ccc(F)cc1 + [H]", "bond_dissociation_enthalpy_kcal_per_mol": 83.0}
{"substituent": "H", "molecule": "C#CCCC=O", "product": "C#CC[CH]C=O + [H]", "bond_dissociation_enthalpy_kcal_per_mol": 92.1}
{"substituent": "fluoromethyl", "molecule": "C#CCC(C=O)CF", "product": "C#CC[C](C=O)CF + [H]", "bond_dissociation_enthalpy_kcal_per_mol": 90.3}
{"substituent": "methoxymethyl", "molecule": "C#CCC(C=O)COC", "product": "C#CC[C](C=O)COC + [H]", "bond_dissociation_enthalpy_kcal_per_mol": 90.5}
{"substituent": "methoxy", "molecule": "C#CCC(C=O)OC", "product": "C#CC[C](C=O)OC + [H]", "bond_dissociation_enthalpy_kcal_per_mol": 81.9}
{"substituent": "amino", "molecule": "C#CCC(N)C=O", "product": "C#CC[C](N)C=O + [H]", "bond_dissociation_enthalpy_kcal_per_mol": 73.8}